Relaxed molecules: computed positions (Å); atoms in the order of the SMILES, hydrogens last

N/C(=C/CF)C1CC1

Double bond: C2=C3

{"atoms": ["N", "C", "C", "C", "F", "C", "C", "C", "H", "H", "H", "H", "H", "H", "H", "H", "H", "H"],
 "positions": [[0.44, 0.47, 2.14], [0.49, 0.24, 0.77], [1.28, 0.96, -0.05], [1.51, 0.64, -1.48], [0.74, 1.47, -2.32], [-0.36, -0.91, 0.36], [-1.86, -0.76, 0.42], [-1.17, -0.9, -0.9], [0.86, 1.33, 2.44], [-0.46, 0.31, 2.56], [1.8, 1.81, 0.36], [2.55, 0.82, -1.76], [1.24, -0.38, -1.72], [0.01, -1.88, 0.68], [-2.44, -1.59, 0.8], [-2.24, 0.22, 0.67], [-1.12, -0.02, -1.52], [-1.28, -1.83, -1.43]]}

C=C(C=O)/C=C\[Si](C)(C)C

Double bonds: C1=C2, C3=O4, C5=C6

{"atoms": ["C", "C", "C", "O", "C", "C", "Si", "C", "C", "C", "H", "H", "H", "H", "H", "H", "H", "H", "H", "H", "H", "H", "H", "H"],
 "positions": [[1.99, -0.1, 1.33], [1.1, -1.03, 1.69], [1.01, -1.35, 3.14], [0.3, -2.22, 3.59], [0.27, -1.81, 0.76], [-0.36, -1.34, -0.32], [-0.62, 0.4, -0.99], [-2.27, 0.34, -1.85], [-0.69, 1.7, 0.35], [0.7, 0.83, -2.24], [2.57, 0.43, 2.08], [2.18, 0.15, 0.3], [1.65, -0.74, 3.79], [0.17, -2.86, 1.03], [-0.9, -2.1, -0.89], [-2.5, 1.3, -2.32], [-2.28, -0.41, -2.64], [-3.07, 0.11, -1.16], [0.29, 1.95, 0.77], [-1.33, 1.37, 1.18], [-1.12, 2.61, -0.06], [0.75, 0.07, -3.02], [1.69, 0.92, -1.8], [0.47, 1.78, -2.72]]}